Geometry (calculated, isolated molecules, Å, at the energy minimum):

37
C12H22N2O
H 2.1226 -1.4342 -1.5510
H -0.9383 1.8803 1.1315
C -1.9449 -1.3244 0.8922
H 2.0498 -0.9130 1.6712
H -0.7793 -0.0842 2.2063
N 2.9473 -1.3213 -0.9739
C 0.3778 -0.5035 0.4102
H -0.1878 -1.7290 2.0827
H 0.4983 0.7599 -1.3130
H -0.6167 2.7339 -0.3649
C -2.5254 -0.2028 0.0378
C -1.5427 0.2369 -1.0572
H 0.4959 -1.3821 -0.2274
H -1.7929 -2.2119 0.2701
H 2.6815 0.7134 -0.8218
C 2.8371 -0.1281 -0.1467
C -1.3695 -0.8224 -2.1457
C -0.6116 -0.9050 1.5041
H -1.9630 1.1121 -1.5674
C 1.7611 -0.1356 0.9527
O -0.2853 -1.2315 -2.5228
C 1.7332 1.2100 1.6850
H 2.7459 1.4774 1.9970
H -2.7415 0.6595 0.6720
H 1.8013 2.5434 -0.0140
H 3.0232 -2.1499 -0.3981
H -3.4079 -0.8612 -2.4991
H -2.6566 -1.6009 1.6715
H -3.4797 -0.5106 -0.3925
H -2.4454 -1.8910 -3.4944
N -2.5247 -1.2900 -2.6945
C 1.1397 2.3280 0.8278
H 3.8031 0.0445 0.3342
C -0.1835 0.6247 -0.4698
H 1.1429 1.1145 2.5999
H 1.0746 3.2464 1.4136
C -0.2388 1.9480 0.2944

Structure: NC[C@H]1CCC[C@H]2[C@@H]1CCC[C@@H]2C(N)=O

45
C18H25NO
C 0.4088 0.6108 0.2722
C -1.1137 -3.6054 -0.4500
H -1.6891 -3.2004 -1.2874
C -0.4340 0.8827 1.5554
C 0.3245 -0.9003 0.0178
C -1.0747 -0.4663 1.9056
H -2.9827 4.0120 0.6004
C 0.4891 -1.2413 -1.4594
C -1.5864 5.6532 0.5743
H -0.4628 -0.9775 2.6533
H 4.0534 -2.0171 -2.7834
C -1.0412 -1.2667 0.6071
H 0.0326 7.0648 0.6288
H -1.7998 -0.8502 -0.0676
C 0.3193 3.7500 1.2673
H 0.9544 -3.7806 0.0794
H 0.2014 1.2415 2.3652
H 2.7215 -3.8567 -1.8201
H 0.5152 -4.7192 -1.3221
H 1.2250 -0.5765 -1.9163
H -2.3477 -2.8617 1.1527
C 0.9292 -2.6768 -1.7704
H -0.0266 1.1382 -0.5813
H 1.1018 -1.3975 0.6120
C -1.0092 3.3641 1.0862
C 0.6928 5.0796 1.1024
O -2.6439 1.6700 1.1052
C -1.9588 4.3277 0.7381
H 1.4380 0.9568 0.3627
N 3.0449 -2.0002 -2.8452
H 1.0695 3.0194 1.5327
H 0.5900 -2.9046 -2.7877
C -0.2584 6.0317 0.7570
H 2.8349 -2.4136 -0.8208
C -1.4699 1.9478 1.2531
H -0.6725 -3.1324 1.5908
C -1.3212 -2.7466 0.7961
C 0.3589 -3.7517 -0.8398
H -2.0799 -0.3488 2.3050
H 1.7244 5.3694 1.2435
H -1.5216 -4.5977 -0.2503
H 2.8037 -2.4003 -3.7427
C 2.4514 -2.7945 -1.7714
H -2.3277 6.3920 0.3050
H -0.4631 -1.0271 -1.9532

Structure: NC[C@H]1CCC[C@H]2C[C@H](C(=O)c3ccccc3)C[C@@H]2C1